## Enthalpies of isomers, computed (isolated molecules, 298.15 K)

### C9H16O2S (±0.2 kcal/mol)

isomer: ΔH relative to the lowest isomer listed (kcal/mol)
- CS(=O)(=O)[C@]12CCCC[C@@H]1CC2: 13.3
- CS(=O)(=O)[C@]12CCCC[C@H]1CC2: 0.0

### C8H13NO2 (±0.2 kcal/mol)

- CC(=O)[C@H](C=O)/C=C\N(C)C: 3.7
- CC(=O)[C@H](C=O)/C=C/N(C)C: 0.0

### C10H12 (±0.5 kcal/mol)

- C=CC[C@H]1C=C(C#CC)C1: 65.1
- C#C[C@H]1CCC[C@H](C#C)C1: 56.9
- C#CC1=CCC[C@H]1C(=C)C: 42.7
- Cc1ccc(C2CC2)cc1 ((4-methylphenyl)cyclopropane): 0.0

### C10H14BrN (±0.5 kcal/mol)

- CN(C)CCc1cccc(Br)c1: 19.8
- CN(C)C[C@H](Br)c1ccccc1: 19.2
- CN(C)c1cccc(CCBr)c1: 15.3
- CC(C)CNc1cccc(Br)c1: 7.8
- CC(C)C[C@H](Br)c1ccncc1: 6.5
- N[C@H](CBr)CCc1ccccc1: 5.6
- NC[C@H](Br)CCc1ccccc1: 4.7
- Cc1ccc([C@H](Br)CCN)cc1: 4.4
- CC(C)c1cccc(NCBr)c1: 3.4
- CCC[C@H](Br)c1ccc(N)cc1: 0.0

### C15H20N2O3 (±0.9 kcal/mol)

- Cc1ccc(/C=C(\[C@H]2CNCO2)[N+](=O)[O-])cc1C(C)C: 91.2
- C#Cc1cccn1[C@H](CO)/C(CO)=N\[C@@H]1CCCCO1: 78.6
- O=C(Nc1cnco1)[C@H]1CC[C@H]2[C@@H]3CCC[C@H]3CO[C@@H]21: 15.9
- COC(=O)[C@H]1CCCC[C@@]1(N)CC(=O)c1cccnc1: 5.7
- CC(=O)Nc1cnc2c(c1)CC[C@H]1OC[C@@H](O)C[C@@H]1C2: 0.0

### C18H33NO3S (±0.3 kcal/mol)

- CC[C@H]1CCC[C@H](NC(=O)[C@H]2CCC[C@@H](S(C)(=O)=O)[C@@H](C)C2)C1: 3.8
- CC[C@H]1CCC[C@H](NC(=O)[C@@H]2CCC[C@@H](S(C)(=O)=O)[C@H](C)C2)C1: 3.4
- CC[C@H]1CCC[C@@H](NC(=O)[C@H]2CCC[C@H](S(C)(=O)=O)[C@H](C)C2)C1: 0.7
- CC[C@H]1CCC[C@H](NC(=O)[C@H]2CCC[C@@H](S(C)(=O)=O)[C@H](C)C2)C1: 0.0

### C10H19OP (±0.5 kcal/mol)

- C=CO[C@H](/C=C/C(C)C)P(C)C: 31.3
- C=C[C@H](O/C=C/P(C)C)C(C)C: 28.2
- CP(C)/C=C/C(=O)CC(C)(C)C: 5.9
- CP(C)CC(=O)/C=C/C(C)(C)C: 3.5
- CP(C)[C@H]1CCC[C@@H]2OCC[C@H]12: 0.0

### C7H14N2S (±0.2 kcal/mol)

- C1NC[C@H]2CCS[C@@H]2CN1: 0.2
- C1NC[C@H]2CCS[C@H]2CN1: 0.0